**Computed enthalpies of isomers (gas phase, 298.15 K)**

C9H16N2O (±0.01 eV):

isomer	ΔH relative to the lowest isomer listed (eV)
CC[C@H]1CC[C@H](C=O)[C@H]2N[C@H]2N1	0.000
CC[C@H]1CC[C@H](C=O)[C@@H]2N[C@@H]2N1	0.019
CC[C@H]1CC[C@H](C=O)[C@@H]2N[C@H]2N1	0.690
CC[C@H]1CC[C@H](C=O)[C@H]2N[C@@H]2N1	0.690

C9H12ClNO (±0.01 eV):

isomer	ΔH relative to the lowest isomer listed (eV)
CN(/C=C/CCl)Cc1ccco1	0.000
CN(/C=C\CCl)Cc1ccco1	0.168

C11H12BN3O4 (±0.04 eV):

isomer	ΔH relative to the lowest isomer listed (eV)
Nc1cc(O)cc(B(O)O)c1OCc1ccncn1	0.000
OB(O)N(O)c1cccc(COc2cncnc2)c1	1.194

C9H9FO2 (±0.02 eV):

isomer	ΔH relative to the lowest isomer listed (eV)
O=C(O)[C@H](F)Cc1ccccc1	0.000
O=C(Cc1ccccc1)OCF	0.266
COC(=O)Cc1ccc(F)cc1	0.346